Electron affinities of radicals (computed, isolated molecules, 298.15 K, ±0.5 kcal/mol):

radical            anion               electron affinity (kcal/mol)
COc1cnc(C[NH])cn1  COc1cnc(C[NH-])cn1  27.5